# Bonds broken and formed, calculated (isolated molecules, 298.15 K, bond dissociation enthalpies in kcal/mol, from a machine-learned potential, ±0.5 kcal/mol)

O=[N+]([O-])COCC1CC1 + ClCl -> Cl + O=[N+]([O-])COCC1(Cl)CC1
Broken: H-C in O=[N+]([O-])COCC1CC1 107.5, Cl-Cl in ClCl 57.8
Formed: H-Cl in Cl 103.0, C-Cl in O=[N+]([O-])COCC1(Cl)CC1 91.6
ΔH = 165.3 - 194.6 = -29.3 kcal/mol

OCCc1nnon1 + OO -> OCO + OCc1nnon1
Broken: C-C in OCCc1nnon1 79.1, O-O in OO 50.1
Formed: C-O in OCO 98.7, C-O in OCc1nnon1 82.9
ΔH = 129.2 - 181.6 = -52.4 kcal/mol